Conformers (computed, isolated molecules, atoms numbered as in the SMILES, hydrogens last, machine-learned potential, ±0.1 kcal/mol):

C[C@H]1CCC[C@H](/N=C\[C@H]2CCCCc3c[nH]nc32)C1:

{"conformer": "1", "shape": "C5-C6-N7-C8 156°; N7-C8-C9-C10 118°; C1 on C2 equatorial; N7 on C6 axial", "energy_above_the_lowest_kcal_per_mol": 0.00}
{"conformer": "2", "shape": "C5-C6-N7-C8 148°; N7-C8-C9-C10 126°; C1 on C2 axial; N7 on C6 equatorial", "energy_above_the_lowest_kcal_per_mol": 0.44}
{"conformer": "3", "shape": "C5-C6-N7-C8 90°; N7-C8-C9-C10 94°; C1 on C2 axial; N7 on C6 equatorial", "energy_above_the_lowest_kcal_per_mol": 0.73}
{"conformer": "4", "shape": "C5-C6-N7-C8 158°; N7-C8-C9-C10 -155°; C1 on C2 equatorial; N7 on C6 axial", "energy_above_the_lowest_kcal_per_mol": 0.98}
{"conformer": "5", "shape": "C5-C6-N7-C8 115°; N7-C8-C9-C10 -67°; C1 on C2 equatorial; N7 on C6 axial", "energy_above_the_lowest_kcal_per_mol": 2.67}

C[C@H]1CCC[C@@H](/N=C/[C@H]2CCCCc3c[nH]nc32)C1:

{"conformer": "1", "shape": "C5-C6-N7-C8 -118°; N7-C8-C9-C10 109°; C1 on C2 equatorial; N7 on C6 equatorial", "energy_above_the_lowest_kcal_per_mol": 0.00}
{"conformer": "2", "shape": "C5-C6-N7-C8 -123°; N7-C8-C9-C10 1°; C1 on C2 equatorial; N7 on C6 equatorial", "energy_above_the_lowest_kcal_per_mol": 0.04}
{"conformer": "3", "shape": "C5-C6-N7-C8 124°; N7-C8-C9-C10 7°; C1 on C2 equatorial; N7 on C6 equatorial", "energy_above_the_lowest_kcal_per_mol": 2.17}
{"conformer": "4", "shape": "C5-C6-N7-C8 -115°; N7-C8-C9-C10 12°; C1 on C2 equatorial; N7 on C6 equatorial", "energy_above_the_lowest_kcal_per_mol": 2.25}
{"conformer": "5", "shape": "C5-C6-N7-C8 67°; N7-C8-C9-C10 1°; C1 on C2 equatorial; N7 on C6 equatorial", "energy_above_the_lowest_kcal_per_mol": 2.98}

C[C@H]1CCC[C@H](/N=N/c2snc(C#N)c2C(=O)NO)[C@H]1C(C)(C)C:

{"conformer": "1", "shape": "C5-C6-N7-N8 107°; N7-N8-C9-S10 1°; C12-C15-C16-O17 -12°; C15-C16-N18-O19 172°; C16-N18-O19-H37 6°; C1 on C2 axial; N7 on C6 equatorial; C21 on C20 equatorial; hydrogen bond N18-H···N8 2.12 Å; hydrogen bond O19-H···O17 1.97 Å", "energy_above_the_lowest_kcal_per_mol": 0.00}
{"conformer": "2", "shape": "C5-C6-N7-N8 111°; N7-N8-C9-S10 21°; C12-C15-C16-O17 -146°; C15-C16-N18-O19 -173°; C16-N18-O19-H37 -5°; C1 on C2 axial; N7 on C6 equatorial; C21 on C20 equatorial; hydrogen bond O19-H···O17 1.94 Å", "energy_above_the_lowest_kcal_per_mol": 2.74}
{"conformer": "3", "shape": "C5-C6-N7-N8 -53°; N7-N8-C9-S10 -20°; C12-C15-C16-O17 146°; C15-C16-N18-O19 173°; C16-N18-O19-H37 5°; C1 on C2 axial; N7 on C6 equatorial; C21 on C20 equatorial; hydrogen bond O19-H···O17 1.94 Å", "energy_above_the_lowest_kcal_per_mol": 4.82}
{"conformer": "4", "shape": "C5-C6-N7-N8 97°; N7-N8-C9-S10 -2°; C12-C15-C16-O17 -12°; C15-C16-N18-O19 172°; C16-N18-O19-H37 6°; hydrogen bond N18-H···N8 2.12 Å; hydrogen bond O19-H···O17 1.97 Å", "energy_above_the_lowest_kcal_per_mol": 7.21}
{"conformer": "5", "shape": "C5-C6-N7-N8 -21°; N7-N8-C9-S10 170°; C12-C15-C16-O17 -69°; C15-C16-N18-O19 171°; C16-N18-O19-H37 9°; C1 on C2 axial; N7 on C6 equatorial; C21 on C20 equatorial; hydrogen bond O19-H···O17 1.99 Å", "energy_above_the_lowest_kcal_per_mol": 7.29}

C[C@H]1CCC[C@H](N[C@]23C[C@H](N(C)C)CC[C@H]2[C@H](C)SO3)C1:

{"conformer": "1", "shape": "C5-C6-N7-C8 173°; C6-N7-C8-C9 -48°; C9-C10-N11-C12 57°", "energy_above_the_lowest_kcal_per_mol": 0.00}
{"conformer": "2", "shape": "C5-C6-N7-C8 171°; C6-N7-C8-C9 -41°; C9-C10-N11-C12 179°; C1 on C2 axial; N7 on C6 equatorial; N7 on C8 equatorial; O20 on C8 axial; N11 on C10 equatorial; C17 on C16 equatorial", "energy_above_the_lowest_kcal_per_mol": 1.05}
{"conformer": "3", "shape": "C5-C6-N7-C8 100°; C6-N7-C8-C9 -57°; C9-C10-N11-C12 -72°; C1 on C2 axial; N7 on C6 equatorial; N7 on C8 equatorial; O20 on C8 axial; N11 on C10 equatorial; C17 on C16 equatorial", "energy_above_the_lowest_kcal_per_mol": 1.10}
{"conformer": "4", "shape": "C5-C6-N7-C8 59°; C6-N7-C8-C9 -89°; C9-C10-N11-C12 -74°; C1 on C2 axial; N7 on C6 equatorial; N7 on C8 equatorial; O20 on C8 axial; N11 on C10 equatorial; C17 on C16 equatorial", "energy_above_the_lowest_kcal_per_mol": 2.56}
{"conformer": "5", "shape": "C5-C6-N7-C8 171°; C6-N7-C8-C9 92°; C9-C10-N11-C12 -74°; C1 on C2 axial; N7 on C6 equatorial; N7 on C8 equatorial; O20 on C8 axial; N11 on C10 equatorial; C17 on C16 equatorial", "energy_above_the_lowest_kcal_per_mol": 3.58}

C[C@H]1CCC[C@H](N[C@@]23C[C@H](N(C)C)CC[C@@H]2[C@H](C)SO3)C1:

{"conformer": "1", "shape": "C5-C6-N7-C8 138°; C6-N7-C8-C9 173°; C9-C10-N11-C12 161°", "energy_above_the_lowest_kcal_per_mol": 0.00}
{"conformer": "2", "shape": "C5-C6-N7-C8 120°; C6-N7-C8-C9 63°; C9-C10-N11-C12 174°", "energy_above_the_lowest_kcal_per_mol": 1.44}
{"conformer": "3", "shape": "C5-C6-N7-C8 171°; C6-N7-C8-C9 89°; C9-C10-N11-C12 -49°", "energy_above_the_lowest_kcal_per_mol": 2.74}
{"conformer": "4", "shape": "C5-C6-N7-C8 59°; C6-N7-C8-C9 51°; C9-C10-N11-C12 -58°", "energy_above_the_lowest_kcal_per_mol": 3.93}

C[C@H]1CCC[C@H](N[C@@]23C[C@@H](N(C)C)CC[C@H]2[C@@H](C)SO3)C1:

{"conformer": "1", "shape": "C5-C6-N7-C8 126°; C6-N7-C8-C9 60°; C9-C10-N11-C12 -59°", "energy_above_the_lowest_kcal_per_mol": 0.00}
{"conformer": "2", "shape": "C5-C6-N7-C8 114°; C6-N7-C8-C9 60°; C9-C10-N11-C12 -56°", "energy_above_the_lowest_kcal_per_mol": 4.57}
{"conformer": "3", "shape": "C5-C6-N7-C8 63°; C6-N7-C8-C9 40°; C9-C10-N11-C12 -158°", "energy_above_the_lowest_kcal_per_mol": 5.31}
{"conformer": "4", "shape": "C5-C6-N7-C8 53°; C6-N7-C8-C9 52°; C9-C10-N11-C12 -60°", "energy_above_the_lowest_kcal_per_mol": 6.57}
{"conformer": "5", "shape": "C5-C6-N7-C8 163°; C6-N7-C8-C9 125°; C9-C10-N11-C12 -61°", "energy_above_the_lowest_kcal_per_mol": 6.98}